**Computed reaction enthalpies from bond strengths (isolated molecules, 298.15 K, bond dissociation enthalpies in kcal/mol, from a machine-learned potential, ±0.6 kcal/mol)**

CC(=O)NCC(C)(C)c1nncnc1Cl + S (hydrogen sulfide) → CC(=O)NCS + CC(C)c1nncnc1Cl; broken C-C in CC(=O)NCC(C)(C)c1nncnc1Cl 72.8, S-H in S (hydrogen sulfide) 90.9; formed C-S in CC(=O)NCS 69.1, C-H in CC(C)c1nncnc1Cl 89.7; ΔH 163.7 - 158.8 = 4.9 kcal/mol